Bonds broken and formed (computed, gas phase, 298.15 K, bond dissociation enthalpies in kcal/mol, ±0.5 kcal/mol):

C[Si](C)(C)C(O)CC#N + methane, C → C[Si](C)(C)C + N#CCCO
Broken: Si-C in C[Si](C)(C)C(O)CC#N 84.1, C-H in methane, C 104.7
Formed: Si-C in C[Si](C)(C)C 93.0, C-H in N#CCCO 96.5
ΔH = 188.8 - 189.5 = -0.7 kcal/mol

C[Si](C)(C)C(O)CC1CC1 + methane, C → C[Si](C)(C)C + (2-hydroxyethyl)cyclopropane, OCCC1CC1
Broken: Si-C in C[Si](C)(C)C(O)CC1CC1 81.8, C-H in methane, C 104.7
Formed: Si-C in C[Si](C)(C)C 93.0, C-H in (2-hydroxyethyl)cyclopropane, OCCC1CC1 94.6
ΔH = 186.5 - 187.6 = -1.1 kcal/mol